Conformers of c1nc(COc2nnco2)n[nH]1 (computed, gas phase, atoms numbered as in the SMILES, hydrogens last, ±0.004 eV)

conformer: shape, energy above the lowest (eV)
1: N2-C3-C4-O5 78°; C3-C4-O5-C6 -178°; C4-O5-C6-N7 -1°, 0.000
2: N2-C3-C4-O5 -175°; C3-C4-O5-C6 75°; C4-O5-C6-N7 8°, 0.022
3: N2-C3-C4-O5 31°; C3-C4-O5-C6 66°; C4-O5-C6-N7 6°, 0.030
4: N2-C3-C4-O5 -87°; C3-C4-O5-C6 -65°; C4-O5-C6-N7 132°, 0.152